**Calculated conformers (gas phase, atoms numbered as in the SMILES, hydrogens last, ±0.4 kJ/mol)**

CC#C[C@H]1N[C@@H]1c1ccc(F)cc1

| conformer | shape | relative energy (kJ/mol) |
| --- | --- | --- |
| 1 | N5-C6-C7-C8 170° | 0.0 |
| 2 | N5-C6-C7-C8 -124° | 14.1 |

CC#C[C@H]1N[C@H]1c1ccc(N)cc1

| conformer | shape | relative energy (kJ/mol) |
| --- | --- | --- |
| 1 | N5-C6-C7-C8 -40°; C9-C10-N11-H22 -155° | 0.0 |
| 2 | N5-C6-C7-C8 -46°; C9-C10-N11-H22 156° | 0.4 |